**Geometry of CC[C@H]1CCN(S)C(=O)C1, C7H13NOS (calculated, isolated molecules, Å, at the energy minimum)**

23
C7H13NOS
C -1.415 -0.419 0.001
H -1.428 -0.606 -2.147
S -1.343 2.239 -3.018
H -2.721 0.405 -1.504
H 1.804 0.753 0.131
C 0.354 -1.253 1.587
C 1.832 -1.501 1.856
C 0.076 -0.576 0.249
N -0.878 1.342 -1.624
O 1.003 2.576 -1.408
C -1.670 0.140 -1.384
H -0.070 -0.636 2.384
C 0.308 1.641 -1.028
H -0.202 2.950 -2.997
C 0.718 0.803 0.164
H -1.927 -1.378 0.087
H 2.278 -2.088 1.054
H 0.490 -1.204 -0.549
H 0.455 1.383 1.054
H -1.840 0.250 0.754
H 2.388 -0.568 1.936
H -0.184 -2.204 1.612
H 1.971 -2.048 2.787

Rotational constants (GHz): 2.500, 0.643, 0.531